Reaction energies, calculated (isolated molecules, 298.15 K, from a machine-learned potential, ±0.03 eV)

{"reaction": "O=Cc1cc(C(=O)O)n[nH]1 + CN (methylamine) = CN=Cc1cc(C(=O)O)n[nH]1 + O (water)", "type": "imine formation with methylamine", "heat_of_reaction_ev": -0.343}
{"reaction": "O=Cc1cc(C(=O)O)n[nH]1 + O (water) = O=C(O)c1cc(C(O)O)[nH]n1", "type": "hydration of the carbonyl group", "heat_of_reaction_ev": -0.222}
{"reaction": "O=Cc1cc(C=O)[nH]n1 + [H][H] (hydrogen) = O=Cc1cc(CO)[nH]n1", "type": "hydrogenation of the C=O bond", "heat_of_reaction_ev": -0.666}
{"reaction": "O=Cc1cc(C=O)[nH]n1 + ClCl (chlorine) = O=Cc1n[nH]c(C=O)c1Cl + Cl (hydrogen chloride)", "type": "chlorination of the aromatic ring", "heat_of_reaction_ev": -1.015}
{"reaction": "O=Cc1cc(F)[nH]n1 + C#N (hydrogen cyanide) = N#CC(O)c1cc(F)[nH]n1", "type": "addition of hydrogen cyanide to the carbonyl group", "heat_of_reaction_ev": -0.416}
{"reaction": "O=Cc1cc(F)[nH]n1 + [H][H] (hydrogen) = OCc1cc(F)[nH]n1", "type": "hydrogenation of the C=O bond", "heat_of_reaction_ev": -0.673}
{"reaction": "O=Cc1cc(S)[nH]n1 + O[N+](=O)[O-] (nitric acid) = O=Cc1n[nH]c(S)c1[N+](=O)[O-] + O (water)", "type": "nitration of the aromatic ring with nitric acid", "heat_of_reaction_ev": -0.945}
{"reaction": "O=Cc1cc(S)[nH]n1 + O (water) = OC(O)c1cc(S)[nH]n1", "type": "hydration of the carbonyl group", "heat_of_reaction_ev": -0.169}